## Computed enthalpies of isomers (gas phase, 298.15 K)

### C18H31NO2 (±0.04 eV)

| isomer | ΔH relative to the lowest isomer listed (eV) |
| --- | --- |
| C=CC[C@](C)(CC(C)C)[C@H]1[C@@H]2CCC[C@H]2CC[C@@H]1[N+](=O)[O-] | 3.655 |
| C[C@H]([C@H]1CC[C@@H]2CCOC[C@H]2C1)[C@H]1C[C@H]2OCC[C@H]2CN1 | 1.226 |
| O=C(O[C@H]1CC[C@@H]2CCCC[C@@H]2CNC1)C1CCCCC1 | 0.326 |
| O=C(O[C@H]1C[C@@H]2CCCC[C@H]2CN1)C1CCCCCCC1 | 0.000 |

### C9H18N4O6S2 (±0.013 eV)

| isomer | ΔH relative to the lowest isomer listed (eV) |
| --- | --- |
| C[C@H](S[C@H](CO)Oc1nc(N(C)C)no1)S(=O)(=O)NCO | 0.047 |
| C[C@H](S[C@@H](CO)Oc1nc(N(C)C)no1)S(=O)(=O)NCO | 0.000 |

### C13H27NOS (±0.011 eV)

| isomer | ΔH relative to the lowest isomer listed (eV) |
| --- | --- |
| CNC(C)(C)[C@H]1COCC[C@@H]1C(C)(C)SC | 0.000 |
| CNC(C)(C)[C@H]1COCC[C@H]1C(C)(C)SC | 0.279 |

### C12H12ClN3O5S (±0.014 eV)

| isomer | ΔH relative to the lowest isomer listed (eV) |
| --- | --- |
| C=C[C@H]1C[C@@H](C=O)[C@H]([N+](=O)[O-])[C@]1(Cl)NC(=O)c1cc(O)ns1 | 0.000 |
| C=C[C@H]1C[C@H](C=O)[C@@H]([N+](=O)[O-])[C@@]1(Cl)NC(=O)c1cc(O)ns1 | 0.069 |
| C=C[C@H]1C[C@H](C=O)[C@H]([N+](=O)[O-])[C@@]1(Cl)NC(=O)c1cc(O)ns1 | 0.108 |
| C=C[C@H]1C[C@H](C=O)[C@@H]([N+](=O)[O-])[C@]1(Cl)NC(=O)c1cc(O)ns1 | 0.013 |

### C20H35N3O (±0.015 eV)

| isomer | ΔH relative to the lowest isomer listed (eV) |
| --- | --- |
| CC(=O)N[C@]12CCCC[C@@H]1CC[C@H](/C=C\[C@H]1CC[C@H](NN)C1)CC2 | 0.000 |
| CC(=O)N[C@]12CCCC[C@H]1CC[C@H](/C=C\[C@H]1CC[C@@H](NN)C1)CC2 | 0.228 |
| CC(=O)N[C@]12CCCC[C@@H]1CC[C@H](/C=C/[C@H]1CC[C@H](NN)C1)CC2 | 0.049 |
| CC(=O)N[C@]12CCCC[C@H]1CC[C@@H](/C=C/[C@H]1CC[C@H](NN)C1)CC2 | 0.045 |

### C5H9BO2S (±0.018 eV)

| isomer | ΔH relative to the lowest isomer listed (eV) |
| --- | --- |
| C=CCS/C=C\B(O)O | 0.000 |
| C#CCCSCB(O)O | 0.609 |

### C8H16O (±0.008 eV)

| isomer | ΔH relative to the lowest isomer listed (eV) |
| --- | --- |
| CC(C)[C@H]1C[C@H](C)CO1 | 0.010 |
| CC(C)[C@H]1C[C@@H](C)CO1 | 0.000 |

### C10H12OS (±0.01 eV)

| isomer | ΔH relative to the lowest isomer listed (eV) |
| --- | --- |
| OCC/C=C/C=C\c1cccs1 | 0.124 |
| OCC/C=C\C=C\c1cccs1 | 0.037 |
| OCC/C=C/C=C/c1cccs1 | 0.000 |
| OCC/C=C\C=C/c1cccs1 | 0.167 |